# Computed conformers (isolated molecules, atoms numbered as in the SMILES, hydrogens last, ±0.4 kJ/mol)

## C#CO/N=C/c1nnon1

conformer: shape, relative energy (kJ/mol)
1: C2-O3-N4-C5 -180°; N4-C5-C6-N7 1°, 0.00
2: C2-O3-N4-C5 -180°; N4-C5-C6-N7 -179°, 4.12

## COC(CC(C)C)(OC)C(N)=O

1: C1-O2-C3-C4 -179°; O2-C3-C4-C5 77°; C3-C4-C5-C6 174°; O2-C3-O8-C9 61°; O2-C3-C10-N11 153°, 0.00
2: C1-O2-C3-C4 -65°; O2-C3-C4-C5 -43°; C3-C4-C5-C6 176°; O2-C3-O8-C9 -174°; O2-C3-C10-N11 -18°, 6.00
3: C1-O2-C3-C4 49°; O2-C3-C4-C5 179°; C3-C4-C5-C6 158°; O2-C3-O8-C9 -56°; O2-C3-C10-N11 -96°, 9.02